**Reaction enthalpies from bond strengths, calculated (gas phase, 298.15 K, bond dissociation enthalpies in kcal/mol, ±0.5 kcal/mol)**

CSc1cncc(N(C)C)c1 + hydrogen chloride (Cl) → CSc1cncc(Cl)c1 + dimethylamine (CNC)
Broken: C-N in CSc1cncc(N(C)C)c1 94.2, Cl-H in hydrogen chloride (Cl) 103.0
Formed: C-Cl in CSc1cncc(Cl)c1 96.4, N-H in dimethylamine (CNC) 93.8
ΔH = 197.2 - 190.2 = 7.0 kcal/mol

CSc1cncc(O)c1 + hydrogen chloride (Cl) → CSc1cc(O)cnc1Cl + hydrogen ([H][H])
Broken: C-H in CSc1cncc(O)c1 107.5, Cl-H in hydrogen chloride (Cl) 103.0
Formed: C-Cl in CSc1cc(O)cnc1Cl 90.7, H-H in hydrogen ([H][H]) 104.1
ΔH = 210.5 - 194.8 = 15.7 kcal/mol